**Calculated geometry (isolated molecules, Å, at the energy minimum)**

24
C10H11NO2
C 0.04 3.03 -1.56
O 0.34 2.39 -2.80
H -0.56 4.25 -3.30
H 0.78 3.75 -1.23
H 0.07 -3.98 -0.25
H -1.72 2.89 -2.87
H 0.55 -4.72 2.06
C 0.21 -3.25 0.54
C 0.47 -3.67 1.84
C 0.63 -2.72 2.84
H -1.03 0.74 -1.89
H 0.99 0.54 -0.86
C 0.53 -1.37 2.55
C 0.10 -1.89 0.24
H -0.14 -1.58 -0.77
N -1.17 0.87 -0.89
C 0.27 -0.96 1.25
C -0.50 2.13 -0.50
H -0.96 2.62 0.35
H 0.84 -3.03 3.86
C -0.74 3.33 -2.76
O 0.19 0.40 1.06
H 0.66 -0.62 3.32
C 0.14 0.84 -0.25
SMILES: c1ccc(O[C@H]2N[C@@H]2[C@@H]2CO2)cc1

25
C10H12O2S
O 0.42 -0.85 -1.49
H 2.29 -1.23 -2.28
C 0.03 0.11 1.92
H -0.28 -1.87 -3.78
H 0.20 0.53 4.69
C -0.62 1.00 4.17
C 0.78 -0.84 -0.20
S -2.21 1.73 2.31
C 0.79 -0.06 -4.28
C 1.28 -1.62 -2.36
O 1.75 -1.42 0.23
H 1.33 -2.15 -4.40
H 0.40 -0.00 -5.30
H 1.28 -2.65 -2.01
C -1.60 1.81 4.80
H 0.20 0.60 -3.65
C -0.81 0.86 2.82
H 0.88 -0.40 2.36
C 0.74 -1.49 -3.76
H -0.98 0.44 0.07
H -1.63 2.04 5.85
H -3.38 2.90 4.09
C -2.53 2.27 3.90
C -0.16 -0.03 0.59
H 1.82 0.31 -4.30
SMILES: CCCOC(=O)/C=C/c1cccs1

25
C10H12O2S
H -1.70 -2.53 3.24
C -2.15 -1.56 3.43
C 1.87 0.40 -2.54
O -0.82 0.10 1.42
C -0.63 0.96 -2.08
H -2.82 -1.66 4.28
C 0.59 0.82 -2.84
O 1.09 -0.05 0.24
H 2.55 1.02 -5.78
H 3.78 0.15 -3.62
C -0.95 0.72 -0.79
C -0.09 0.23 0.29
C -1.07 -0.52 3.70
H 0.71 0.33 2.79
S 0.49 1.26 -4.52
C -0.09 -0.38 2.56
H -1.46 1.33 -2.67
H -2.74 -1.28 2.56
C 2.12 0.89 -4.80
H 2.15 0.08 -1.55
H -1.97 0.92 -0.49
H -1.52 0.45 3.91
C 2.74 0.44 -3.66
H -0.50 -0.80 4.59
H 0.37 -1.33 2.31
SMILES: CCCOC(=O)/C=C\c1cccs1

23
C10H9FN2S
S -1.12 -2.94 2.61
C -0.34 1.45 -1.98
C 1.73 2.28 -2.84
C 0.36 0.58 -1.14
C 0.15 -1.14 0.79
H 2.31 -0.09 -0.53
H -2.11 -1.18 3.95
H -0.18 2.98 -3.50
C -0.96 -1.77 1.33
H -0.34 -1.24 4.14
C 0.34 2.30 -2.84
C -1.25 -1.83 4.04
N -1.70 -0.44 -0.32
F 2.39 3.11 -3.67
C 1.75 0.58 -1.17
H -1.42 1.45 -1.96
H -1.36 -2.47 4.91
C 2.45 1.43 -2.02
H -2.98 -1.60 0.75
H 3.53 1.44 -2.06
C -0.37 -0.32 -0.23
H 1.16 -1.27 1.10
N -2.02 -1.31 0.63
SMILES: CSc1cc(-c2ccc(F)cc2)n[nH]1

26
C12H11ClO2
H -0.58 -2.52 -0.27
H 2.32 0.18 1.78
O 4.75 1.29 1.34
C 0.83 1.25 0.75
C 1.93 1.16 1.51
H -1.37 1.19 -0.73
C 0.09 0.09 0.28
C -2.98 -0.62 -1.72
C -3.79 -1.63 -2.23
H 0.48 -0.88 0.56
C -1.48 -2.26 -0.81
H -2.00 -4.31 -1.18
C -1.82 -0.91 -1.00
C -3.43 -2.95 -2.03
H 2.57 2.45 3.10
H -3.26 0.41 -1.87
H 2.31 3.27 1.58
C -1.02 0.19 -0.47
O 4.78 3.41 2.06
Cl -4.41 -4.22 -2.67
C 4.16 2.25 1.75
H 0.45 2.22 0.47
C -2.27 -3.27 -1.32
H -4.68 -1.39 -2.79
C 2.68 2.34 2.02
H 5.72 3.27 1.89
SMILES: O=C(O)C/C=C/C=C/c1ccc(Cl)cc1

26
C12H11ClO2
H -2.74 -0.16 0.14
C -0.06 1.57 -3.10
C -0.98 2.57 -3.41
H 0.39 -2.43 2.31
H 2.89 -4.37 3.58
O 2.08 -3.84 3.49
C -1.69 0.08 -0.02
O 3.54 -2.53 2.40
H 2.55 -0.34 1.68
C 1.23 -1.82 2.63
C 2.42 -2.74 2.80
H -1.19 -1.02 1.66
C -1.42 0.93 -1.19
H 0.99 -1.46 3.63
H 0.41 -0.04 -1.78
C 0.62 -0.08 0.91
C -0.29 0.76 -2.00
H 0.96 0.74 0.29
H -3.23 2.05 -0.95
H 0.81 1.44 -3.72
C -0.80 -0.39 0.87
H -2.83 3.52 -2.91
C -2.13 2.74 -2.64
Cl -0.70 3.59 -4.77
C -2.34 1.92 -1.55
C 1.52 -0.68 1.70
SMILES: O=C(O)C/C=C\C=C/c1ccc(Cl)cc1